Interaction energies, calculated (gas phase, molecules kept rigid in the shapes that they have in contact, zero with the same shapes far apart, ±0.1 kcal/mol)

**NCCCl and chloromethane, CCl, N···Cl**

{"distance_angstrom": 3.05, "interaction_energy_kcal_per_mol": -2.2}
{"distance_angstrom": 3.25, "interaction_energy_kcal_per_mol": -3.9}
{"distance_angstrom": 3.45, "interaction_energy_kcal_per_mol": -4.3}
{"distance_angstrom": 3.65, "interaction_energy_kcal_per_mol": -4.1}
{"distance_angstrom": 3.85, "interaction_energy_kcal_per_mol": -3.6}
{"distance_angstrom": 4.15, "interaction_energy_kcal_per_mol": -2.8}
{"distance_angstrom": 4.45, "interaction_energy_kcal_per_mol": -2.1}
{"distance_angstrom": 4.95, "interaction_energy_kcal_per_mol": -1.3}
{"distance_angstrom": 5.45, "interaction_energy_kcal_per_mol": -0.8}
{"distance_angstrom": 6.45, "interaction_energy_kcal_per_mol": -0.3}
{"distance_angstrom": 7.45, "interaction_energy_kcal_per_mol": -0.2}
{"distance_angstrom": 9.45, "interaction_energy_kcal_per_mol": -0.1}

**tetrahydrofuran, C1CCOC1 and hydroxylamine, NO, O···H**

{"distance_angstrom": 1.40, "interaction_energy_kcal_per_mol": -1.2}
{"distance_angstrom": 1.60, "interaction_energy_kcal_per_mol": -7.0}
{"distance_angstrom": 1.80, "interaction_energy_kcal_per_mol": -8.3}
{"distance_angstrom": 2.00, "interaction_energy_kcal_per_mol": -7.7}
{"distance_angstrom": 2.20, "interaction_energy_kcal_per_mol": -6.5}
{"distance_angstrom": 2.50, "interaction_energy_kcal_per_mol": -4.7}
{"distance_angstrom": 2.80, "interaction_energy_kcal_per_mol": -3.3}
{"distance_angstrom": 3.30, "interaction_energy_kcal_per_mol": -1.8}
{"distance_angstrom": 3.80, "interaction_energy_kcal_per_mol": -1.0}
{"distance_angstrom": 4.80, "interaction_energy_kcal_per_mol": -0.4}
{"distance_angstrom": 5.80, "interaction_energy_kcal_per_mol": -0.2}
{"distance_angstrom": 7.80, "interaction_energy_kcal_per_mol": 0.0}